Computed positions (Å), molecules relaxed and distorted. Atoms in the order of the SMILES, hydrogens last

CP(C)CNC(=O)Cc1ccc(F)cc1

Relaxed:
atom	x (Å)	y (Å)	z (Å)
C1	1.351	-1.752	2.128
P2	1.936	-0.063	2.534
C3	2.583	0.426	0.883
C4	0.317	0.844	2.513
N5	-0.515	0.640	1.348
C6	-1.563	-0.220	1.357
O7	-1.939	-0.805	2.358
C8	-2.292	-0.390	0.026
C9	-1.491	-0.044	-1.196
C10	-0.593	-0.969	-1.734
C11	0.202	-0.650	-2.828
C12	0.089	0.614	-3.377
F13	0.854	0.932	-4.433
C14	-0.789	1.558	-2.879
C15	-1.578	1.218	-1.784
H16	0.766	-1.771	1.207
H17	2.215	-2.404	2.010
H18	0.736	-2.135	2.942
H19	2.814	1.491	0.875
H20	3.510	-0.115	0.696
H21	1.887	0.198	0.073
H22	-0.257	0.520	3.379
H23	0.530	1.908	2.629
H24	-0.219	1.012	0.463
H25	-2.620	-1.428	0.000
H26	-3.190	0.226	0.084
H27	-0.516	-1.954	-1.292
H28	0.896	-1.360	-3.252
H29	-0.851	2.531	-3.343
H30	-2.270	1.945	-1.384

0.999 eV higher:
atom	x (Å)	y (Å)	z (Å)
C1	1.351	-1.752	2.128
P2	1.936	-0.063	2.534
C3	2.583	0.426	0.883
C4	0.317	0.844	2.513
N5	-0.515	0.640	1.348
C6	-1.563	-0.220	1.357
O7	-1.939	-0.805	2.358
C8	-2.292	-0.390	0.026
C9	-1.491	-0.044	-1.196
C10	-0.593	-0.969	-1.734
C11	0.202	-0.650	-2.828
C12	0.089	0.614	-3.377
F13	0.854	0.932	-4.433
C14	-0.789	1.558	-2.879
C15	-1.578	1.218	-1.784
H16	0.766	-1.771	1.207
H17	2.215	-2.404	2.010
H18	0.736	-2.135	2.942
H19	2.814	1.491	0.875
H20	3.510	-0.115	0.696
H21	1.887	0.198	0.073
H22	-0.257	0.520	3.379
H23	0.530	1.908	2.629
H24	-0.219	1.012	0.463
H25	-2.719	-1.740	-0.008
H26	-3.190	0.226	0.084
H27	-0.516	-1.954	-1.292
H28	0.896	-1.360	-3.252
H29	-0.851	2.531	-3.343
H30	-2.270	1.945	-1.384

O=[N+]([O-])/C=C/COC(F)(F)F

0.340 eV higher:
atom	x (Å)	y (Å)	z (Å)
O1	0.479	-3.254	1.561
N2	-0.091	-2.279	2.031
O3	-0.599	-2.176	3.139
C4	-0.148	-1.078	1.182
C5	0.361	-1.021	0.006
C6	0.384	0.134	-0.940
O7	-0.285	1.151	-0.302
C8	-0.404	2.275	-1.052
F9	0.805	2.776	-1.306
F10	-1.075	3.231	-0.359
F11	-1.000	2.114	-2.219
H12	-0.677	-0.258	1.656
H13	0.889	-1.975	-0.374
H14	-0.100	-0.153	-1.884
H15	1.430	0.389	-1.173

Relaxed:
atom	x (Å)	y (Å)	z (Å)
O1	0.476	-3.243	1.588
N2	-0.089	-2.250	2.021
O3	-0.624	-2.162	3.117
C4	-0.153	-1.054	1.191
C5	0.403	-1.057	-0.012
C6	0.391	0.106	-0.934
O7	-0.312	1.182	-0.313
C8	-0.385	2.306	-1.043
F9	0.822	2.805	-1.327
F10	-1.058	3.202	-0.353
F11	-1.005	2.111	-2.211
H12	-0.676	-0.241	1.662
H13	0.899	-1.954	-0.357
H14	-0.102	-0.167	-1.869
H15	1.414	0.413	-1.160

COc1ccc(N[C@H](C(=O)O)C(F)F)cc1

9.892 eV higher:
atom	x (Å)	y (Å)	z (Å)
C1	-0.295	-1.959	-4.207
O2	-1.133	-2.227	-3.060
C3	-0.782	-1.522	-1.744
C4	-1.467	-2.110	-0.695
C5	-1.391	-1.224	0.432
C6	-0.375	-0.205	0.658
N7	-0.032	0.215	1.819
C8	0.453	1.956	1.704
C9	1.886	1.678	1.854
O10	2.583	2.882	1.875
O11	2.611	0.652	2.306
C12	-0.189	2.476	2.855
F13	-1.447	2.533	2.654
F14	-0.092	1.973	4.002
C15	0.498	0.057	-0.541
C16	0.277	-0.685	-1.808
H17	0.766	-2.228	-3.992
H18	-0.457	-1.143	-4.414
H19	-0.561	-2.742	-5.210
H20	-2.198	-2.668	-1.008
H21	-1.765	-1.457	1.387
H22	-0.656	0.301	2.434
H23	0.126	2.253	0.818
H24	1.992	-0.051	2.326
H25	0.053	3.592	2.910
H26	1.383	0.772	-0.614
H27	0.795	-0.565	-2.533

Relaxed:
atom	x (Å)	y (Å)	z (Å)
C1	-0.333	-2.057	-4.173
O2	-1.081	-2.345	-3.007
C3	-0.759	-1.645	-1.886
C4	-1.515	-1.939	-0.748
C5	-1.273	-1.276	0.439
C6	-0.271	-0.308	0.524
N7	-0.010	0.319	1.769
C8	0.438	1.697	1.750
C9	1.953	1.819	1.960
O10	2.518	2.873	1.867
O11	2.561	0.675	2.253
C12	-0.248	2.507	2.831
F13	-1.581	2.554	2.588
F14	-0.093	1.891	4.032
C15	0.487	-0.026	-0.604
C16	0.243	-0.688	-1.810
H17	0.724	-2.288	-4.030
H18	-0.442	-1.010	-4.461
H19	-0.740	-2.691	-4.952
H20	-2.293	-2.685	-0.820
H21	-1.870	-1.509	1.313
H22	-0.762	0.170	2.426
H23	0.210	2.186	0.800
H24	1.854	0.001	2.274
H25	0.143	3.519	2.900
H26	1.288	0.699	-0.567
H27	0.850	-0.444	-2.668

C=CC(=O)OCSC

Relaxed:
atom	x (Å)	y (Å)	z (Å)
C1	-0.720	2.545	2.202
C2	-0.052	1.544	1.632
C3	-0.776	0.522	0.844
O4	-1.967	0.484	0.664
O5	0.084	-0.386	0.338
C6	-0.542	-1.408	-0.456
S7	0.690	-2.541	-1.054
C8	1.517	-1.453	-2.227
H9	-0.213	3.301	2.782
H10	-1.793	2.613	2.089
H11	1.018	1.433	1.719
H12	-1.248	-1.967	0.154
H13	-1.077	-0.939	-1.280
H14	2.295	-2.036	-2.712
H15	1.970	-0.610	-1.712
H16	0.815	-1.101	-2.980

5.337 eV higher:
atom	x (Å)	y (Å)	z (Å)
C1	-0.619	2.618	2.298
C2	0.037	1.593	1.612
C3	-0.785	0.461	0.901
O4	-2.154	0.348	0.716
O5	0.046	-0.316	0.263
C6	-0.532	-1.385	-0.415
S7	0.645	-2.489	-1.156
C8	1.505	-1.334	-2.098
H9	-0.198	3.268	2.781
H10	-1.820	2.432	1.962
H11	0.971	1.502	1.718
H12	-1.390	-2.090	0.186
H13	-0.740	-0.814	-1.270
H14	2.419	-2.104	-2.711
H15	1.921	-0.520	-1.746
H16	0.835	-0.968	-3.046

Cc1ccc(/C=N\CC=O)cc1

0.482 eV higher:
atom	x (Å)	y (Å)	z (Å)
C1	-0.489	2.123	3.202
C2	-0.413	1.552	1.785
C3	0.705	0.772	1.522
C4	0.839	0.202	0.217
C5	-0.113	0.424	-0.791
C6	0.006	-0.094	-2.184
N7	0.422	-1.212	-2.605
C8	0.880	-2.224	-1.638
C9	0.636	-3.590	-2.276
O10	0.534	-4.596	-1.615
C11	-1.226	1.253	-0.445
C12	-1.348	1.772	0.807
H13	-0.221	3.147	3.154
H14	0.029	1.579	3.934
H15	-1.618	2.145	3.465
H16	1.458	0.587	2.257
H17	1.765	-0.363	-0.035
H18	-0.452	0.591	-2.926
H19	0.480	-2.162	-0.628
H20	1.961	-2.140	-1.593
H21	0.461	-3.609	-3.387
H22	-1.972	1.402	-1.243
H23	-2.253	2.370	1.100

Relaxed:
atom	x (Å)	y (Å)	z (Å)
C1	-0.560	2.136	3.170
C2	-0.410	1.534	1.802
C3	0.701	0.757	1.477
C4	0.853	0.214	0.207
C5	-0.108	0.442	-0.779
C6	-0.015	-0.082	-2.159
N7	0.417	-1.201	-2.589
C8	0.877	-2.222	-1.675
C9	0.597	-3.586	-2.267
O10	0.552	-4.593	-1.606
C11	-1.208	1.246	-0.463
C12	-1.363	1.769	0.811
H13	-0.207	3.168	3.176
H14	0.017	1.583	3.908
H15	-1.602	2.141	3.484
H16	1.458	0.574	2.228
H17	1.735	-0.367	-0.016
H18	-0.406	0.591	-2.921
H19	0.443	-2.176	-0.673
H20	1.965	-2.155	-1.569
H21	0.447	-3.598	-3.360
H22	-1.950	1.449	-1.224
H23	-2.232	2.373	1.040

N#C[C@H](N)CCCO

0.493 eV higher:
atom	x (Å)	y (Å)	z (Å)
N1	2.181	-1.561	0.579
C2	1.500	-0.646	0.824
C3	0.508	0.332	1.332
N4	-0.722	-0.228	1.869
C5	0.256	1.247	0.102
C6	-0.706	0.785	-0.964
C7	-0.268	-0.497	-1.620
O8	-0.601	-1.629	-0.906
H9	1.023	0.928	2.111
H10	-1.116	-0.843	1.185
H11	-0.606	-0.684	2.752
H12	1.226	1.526	-0.303
H13	-0.181	2.167	0.574
H14	-0.830	1.593	-1.680
H15	-1.731	0.728	-0.495
H16	-0.869	-0.611	-2.641
H17	0.763	-0.448	-1.929
H18	0.195	-2.131	-0.757

Relaxed:
atom	x (Å)	y (Å)	z (Å)
N1	2.205	-1.562	0.558
C2	1.479	-0.723	0.888
C3	0.516	0.330	1.295
N4	-0.722	-0.200	1.843
C5	0.240	1.293	0.133
C6	-0.711	0.797	-0.955
C7	-0.308	-0.483	-1.662
O8	-0.624	-1.613	-0.847
H9	1.015	0.899	2.079
H10	-1.116	-0.861	1.182
H11	-0.541	-0.698	2.704
H12	1.196	1.574	-0.314
H13	-0.188	2.191	0.577
H14	-0.794	1.591	-1.701
H15	-1.711	0.657	-0.540
H16	-0.861	-0.574	-2.598
H17	0.757	-0.475	-1.901
H18	0.169	-2.143	-0.740